Reaction thermochemistry, computed (gas phase, 298.15 K, from a machine-learned potential, ±4 kJ/mol)

reaction: reaction enthalpy (kJ/mol); ΔG (kJ/mol)
C=CC(SC=CSC)c1ccncc1 + chlorine, ClCl -> C=CC(SC=CSC)c1ccnc(Cl)c1 + hydrogen chloride, Cl: -129; -125
C=CC(SC=CSC)c1ccncc1 + nitric acid, O[N+](=O)[O-] -> C=CC(SC=CSC)c1ccncc1[N+](=O)[O-] + water, O: -105; -96
C=CC(SC=CSC)c1ccncc1 + hydrogen bromide, Br -> C=CC(SC(Br)CSC)c1ccncc1: -61; -13
C=CC(SC=CSC)c1ccncc1 + bromine, BrBr -> C=CC(SC(Br)C(Br)SC)c1ccncc1: -93; -41
C=CC(SC=C[N+](=O)[O-])[N+](=O)[O-] + 3 hydrogen, [H][H] -> C=CC(SC=CN)[N+](=O)[O-] + 2 water, O: -478; -466
C=CC(SC=C[N+](=O)[O-])[N+](=O)[O-] + hydrogen bromide, Br -> C=CC(SC(Br)C[N+](=O)[O-])[N+](=O)[O-]: -52; -6
C=CC(SC=C[N+](=O)[O-])[N+](=O)[O-] + water, O -> C=CC(SCC(O)[N+](=O)[O-])[N+](=O)[O-]: -55; -7
C=CC(SC=C[N+](=O)[O-])[N+](=O)[O-] + hydrogen, [H][H] -> C=CC(SCC[N+](=O)[O-])[N+](=O)[O-]: -126; -90
C=CC(SC=C[N+](=O)[O-])c1ccc([N+](=O)[O-])cc1 + nitric acid, O[N+](=O)[O-] -> C=CC(SC=C[N+](=O)[O-])c1ccc([N+](=O)[O-])cc1[N+](=O)[O-] + water, O: -93; -87
C=CC(SC=C[N+](=O)[O-])c1ccc([N+](=O)[O-])cc1 + hydrogen, [H][H] -> CCC(SC=C[N+](=O)[O-])c1ccc([N+](=O)[O-])cc1: -128; -93
C=CC(SC=C[N+](=O)[O-])c1ccc([N+](=O)[O-])cc1 + 3 hydrogen, [H][H] -> C=CC(SC=C[N+](=O)[O-])c1ccc(N)cc1 + 2 water, O: -459; -449
C=CC(SC=C[N+](=O)[O-])c1ccc([N+](=O)[O-])cc1 + nitric acid, O[N+](=O)[O-] -> C=CC(SC=C[N+](=O)[O-])c1ccc([N+](=O)[O-])c([N+](=O)[O-])c1 + water, O: -73; -67
C=CC(SC=C[SiH3])c1cccs1 + water, O -> C=CC(SCC(O)[SiH3])c1cccs1: -21; 29
C=CC(SC=C[SiH3])c1cccs1 + methane, C -> propene, C=CC + [SiH3]C=CSCc1cccs1: 14; 5
C=CC(SC=C[SiH3])c1cccs1 + bromine, BrBr -> [SiH3]C=CSC(c1cccs1)C(Br)CBr: -122; -71
C=CC(SC=C[SiH3])c1cccs1 + methane, C -> ethylene, C=C + CC(SC=C[SiH3])c1cccs1: 16; 12
C=CC(SC=C[Si](C)(C)C)c1ccc(N)cc1 + water, O -> C[Si](C)(C)C=CSC(CCO)c1ccc(N)cc1: -39; 9
C=CC(SC=C[Si](C)(C)C)c1ccc(N)cc1 + hydrogen, [H][H] -> C=CC(SCC[Si](C)(C)C)c1ccc(N)cc1: -112; -75
C=CC(SC=C[Si](C)(C)C)c1ccc(N)cc1 + 1,3-butadiene, C=CC=C -> C=CC(SC1CC=CCC1[Si](C)(C)C)c1ccc(N)cc1: -149; -83
C=CC(SC=C[Si](C)(C)C)c1ccc(N)cc1 + hydrogen bromide, Br -> CC(Br)C(SC=C[Si](C)(C)C)c1ccc(N)cc1: -78; -30
C=CC(SC=Cc1ccc(C#N)cc1)C(F)F + water, O -> CC(O)C(SC=Cc1ccc(C#N)cc1)C(F)F: -53; -3
C=CC(SC=Cc1ccc(C#N)cc1)C(F)F + hydrogen chloride, Cl -> CC(Cl)C(SC=Cc1ccc(C#N)cc1)C(F)F: -72; -25
C=CC(SC=Cc1ccc(C#N)cc1)C(F)F + methane, C -> ethylene, C=C + CC(SC=Cc1ccc(C#N)cc1)C(F)F: 13; 9
C=CC(SC=Cc1ccc(C#N)cc1)C(F)F + 1,3-butadiene, C=CC=C -> C=CC(SC1CC=CCC1c1ccc(C#N)cc1)C(F)F: -156; -92
C=CC(SC=Cc1ccc(N)cc1)C1CO1 + water, O -> C=CC(SC=Cc1ccc(N)cc1)C(O)CO: -96; -48
C=CC(SC=Cc1ccc(N)cc1)C1CO1 + hydrogen chloride, Cl -> CC(Cl)C(SC=Cc1ccc(N)cc1)C1CO1: -71; -24
C=CC(SC=Cc1ccc(N)cc1)C1CO1 + hydrogen bromide, Br -> C=CC(SCC(Br)c1ccc(N)cc1)C1CO1: -66; -18
C=CC(SC=Cc1ccc(N)cc1)C1CO1 + chlorine, ClCl -> C=CC(SC=Cc1ccc(N)cc1)C1(Cl)CO1 + hydrogen chloride, Cl: -126; -121
C=CC(SC=Cc1ccc(N)cc1)c1ccco1 + water, O -> C=CC(SC(O)Cc1ccc(N)cc1)c1ccco1: -38; 12
C=CC(SC=Cc1ccc(N)cc1)c1ccco1 + hydrogen chloride, Cl -> CC(Cl)C(SC=Cc1ccc(N)cc1)c1ccco1: -70; -24
C=CC(SC=Cc1ccc(N)cc1)c1ccco1 + 1,3-butadiene, C=CC=C -> C=CC(SC1CC=CCC1c1ccc(N)cc1)c1ccco1: -158; -93
C=CC(SC=Cc1ccc(N)cc1)c1ccco1 + bromine, BrBr -> Nc1ccc(C=CSC(c2ccco2)C(Br)CBr)cc1: -122; -69